# Computed conformers (gas phase, atoms numbered as in the SMILES, hydrogens last, ±0.4 kJ/mol)

## C#Cc1ccc(C(=O)OC)c(C(=O)O)c1

| conformer | shape | relative energy (kJ/mol) |
| --- | --- | --- |
| 1 | C5-C6-C7-O8 53°; C6-C7-O9-C10 -175°; C6-C11-C12-O13 23°; C11-C12-O14-H22 -177° | 0.00 |
| 2 | C5-C6-C7-O8 42°; C6-C7-O9-C10 -178°; C6-C11-C12-O13 -145°; C11-C12-O14-H22 179° | 1.96 |
| 3 | C5-C6-C7-O8 -149°; C6-C7-O9-C10 -178°; C6-C11-C12-O13 153°; C11-C12-O14-H22 9°; hydrogen bond O14-H···O8 1.63 Å | 2.76 |
| 4 | C5-C6-C7-O8 124°; C6-C7-O9-C10 179°; C6-C11-C12-O13 -30°; C11-C12-O14-H22 177° | 3.27 |
| 5 | C5-C6-C7-O8 -35°; C6-C7-O9-C10 175°; C6-C11-C12-O13 -52°; C11-C12-O14-H22 -8° | 18.47 |

## C#Cc1ccc(CN)cc1N(C)C

| conformer | shape | relative energy (kJ/mol) |
| --- | --- | --- |
| 1 | C5-C6-C7-N8 144°; C6-C7-N8-H19 -66°; C9-C10-N11-C12 -118° | 0.00 |
| 2 | C5-C6-C7-N8 -145°; C6-C7-N8-H19 -175°; C9-C10-N11-C12 -118° | 0.32 |
| 3 | C5-C6-C7-N8 91°; C6-C7-N8-H19 -58°; C9-C10-N11-C12 14° | 0.88 |
| 4 | C5-C6-C7-N8 36°; C6-C7-N8-H19 -175°; C9-C10-N11-C12 -117° | 1.72 |

## C#Cc1ccc(F)cc1O

| conformer | shape | relative energy (kJ/mol) |
| --- | --- | --- |
| 1 | C8-C9-O10-H15 180° | 0.00 |
| 2 | C8-C9-O10-H15 -1° | 16.28 |

## C#Cc1ccc(NC(C)=O)cc1NC(C)=O

| conformer | shape | relative energy (kJ/mol) |
| --- | --- | --- |
| 1 | C5-C6-N7-C8 2°; C6-N7-C8-C9 177°; C11-C12-N13-C14 2°; C12-N13-C14-C15 176° | 0.00 |
| 2 | C5-C6-N7-C8 -174°; C6-N7-C8-C9 180°; C11-C12-N13-C14 7°; C12-N13-C14-C15 176° | 11.31 |
| 3 | C5-C6-N7-C8 -42°; C6-N7-C8-C9 1°; C11-C12-N13-C14 4°; C12-N13-C14-C15 176° | 14.20 |
| 4 | C5-C6-N7-C8 42°; C6-N7-C8-C9 -3°; C11-C12-N13-C14 -2°; C12-N13-C14-C15 -179° | 14.22 |
| 5 | C5-C6-N7-C8 -170°; C6-N7-C8-C9 175°; C11-C12-N13-C14 -34°; C12-N13-C14-C15 0° | 16.74 |

## C#Cc1ccc(OC(C)=O)cc1CO

| conformer | shape | relative energy (kJ/mol) |
| --- | --- | --- |
| 1 | C5-C6-O7-C8 -56°; C6-O7-C8-C9 179°; C11-C12-C13-O14 112°; C12-C13-O14-H24 67° | 0.00 |
| 2 | C5-C6-O7-C8 -124°; C6-O7-C8-C9 -178°; C11-C12-C13-O14 -10°; C12-C13-O14-H24 -69° | 0.65 |
| 3 | C5-C6-O7-C8 -64°; C6-O7-C8-C9 -180°; C11-C12-C13-O14 1°; C12-C13-O14-H24 -179° | 2.53 |
| 4 | C5-C6-O7-C8 -101°; C6-O7-C8-C9 3°; C11-C12-C13-O14 -4°; C12-C13-O14-H24 176° | 17.86 |

## C#Cc1ccc(SC)cc1C(C)=O

| conformer | shape | relative energy (kJ/mol) |
| --- | --- | --- |
| 1 | C5-C6-S7-C8 -178°; C9-C10-C11-C12 161° | 0.00 |
| 2 | C5-C6-S7-C8 179°; C9-C10-C11-C12 177° | 0.24 |
| 3 | C5-C6-S7-C8 1°; C9-C10-C11-C12 157° | 3.30 |
| 4 | C5-C6-S7-C8 0°; C9-C10-C11-C12 -19° | 8.51 |